# Reaction enthalpies from bond strengths, calculated (gas phase, 298.15 K, bond dissociation enthalpies in kJ/mol, machine-learned potential, ±3 kJ/mol)

O=C(O)C1CCC(c2ccccc2)C1 + CCl -> CC1CCC(C(=O)O)C1 + Clc1ccccc1: ΔH 1 kJ/mol
  broken: C-C in O=C(O)C1CCC(c2ccccc2)C1 420, C-Cl in CCl 350
  formed: C-C in CC1CCC(C(=O)O)C1 364, C-Cl in Clc1ccccc1 405